# Proton affinities, computed (gas phase, 298.15 K, from a machine-learned potential, ±2 kJ/mol)

## OCCl

{"ion_formed": "[OH2+]CCl", "atom": "O", "proton_affinity_kj_per_mol": 711}

## CC(=O)c1cncc(-c2ccccc2)c1

{"ion_formed": "CC(=O)c1c[nH+]cc(-c2ccccc2)c1", "atom": "N", "proton_affinity_kj_per_mol": 936}
{"ion_formed": "CC(=[OH+])c1cncc(-c2ccccc2)c1", "atom": "O", "proton_affinity_kj_per_mol": 845}